## Vibrations of O=C(N[C@@H]1CC[C@@]23CCCC[C@@H]2CCC[C@H]13)C1CC1, C17H27NO (calculated, isolated molecules, harmonic)

Harmonic vibrations (cm^-1): 23, 37, 55, 78, 124, 159, 162, 175, 194, 214, 240, 272, 306, 312, 326, 348, 361, 408, 426, 434, 444, 474, 492, 512, 528, 566, 582, 636, 700, 725, 744, 786, 812, 822, 840, 844, 859, 864, 870, 887, 904, 913, 930, 934, 946, 965, 982, 992, 1001, 1030, 1036, 1050, 1052, 1072, 1073, 1074, 1078, 1092, 1110, 1126, 1138, 1139, 1169, 1183, 1191, 1206, 1209, 1213, 1221, 1233, 1239, 1252, 1277, 1289, 1296, 1305, 1312, 1316, 1329, 1337, 1342, 1361, 1367, 1374, 1375, 1382, 1384, 1388, 1395, 1403, 1411, 1414, 1480, 1485, 1488, 1494, 1496, 1498, 1503, 1508, 1510, 1516, 1518, 1552, 1733, 2969, 2992, 3019, 3020, 3027, 3027, 3032, 3036, 3037, 3039, 3054, 3063, 3068, 3070, 3077, 3078, 3085, 3090, 3098, 3106, 3118, 3142, 3150, 3208, 3229, 3244, 3648
Zero-point energy: 263.0 kcal/mol
Entropy at 298.15 K (vibrations below 60 cm^-1 counted as 60): 546.0 J/(mol K)
Rotational constants (GHz): 0.647, 0.252, 0.240